**Electron affinities of radicals (computed, isolated molecules, 298.15 K, ±0.5 kcal/mol)**

| radical | anion | electron affinity (kcal/mol) |
| --- | --- | --- |
| CCCNC(=O)O[CH]C(N)=O | CCCNC(=O)O[CH-]C(N)=O | 33.3 |
| CCCNC(=O)OCC([NH])=O | CCCNC(=O)OCC([NH-])=O | 69.6 |
| CCC[N]C(=O)OCC(N)=O | CCC[N-]C(=O)OCC(N)=O | 72.9 |